Relaxed molecules: calculated positions (Å); atoms in no particular order

atom	x (Å)	y (Å)	z (Å)
C1	-2.582	-0.239	0.989
H2	-0.403	-1.101	2.286
C3	0.094	1.948	-1.496
H4	-2.981	0.372	1.796
H5	0.626	0.248	1.763
H6	-1.338	-0.545	-1.212
H7	-0.616	-1.728	-0.114
H8	-2.689	-1.298	1.271
H9	-0.940	1.604	-1.469
H10	0.314	2.377	-2.470
O11	1.627	-1.193	-0.496
C12	2.945	-0.984	-0.763
H13	-0.806	0.569	2.741
N14	-1.200	0.131	0.744
C15	-0.671	-0.658	-0.356
C16	-0.403	-0.056	1.946
F17	3.572	-2.105	-0.432
F18	3.461	0.001	-0.044
H19	-3.176	-0.059	0.093
N20	1.075	0.913	-1.229
C21	0.704	-0.184	-0.753
F22	3.180	-0.745	-2.044
H23	0.208	2.732	-0.750

Bonds of each atom but hydrogen, with their lengths:
C1: H4 1.088, H8 1.101, N14 1.451, H19 1.090
C3: H9 1.090, H10 1.087, N20 1.451, H23 1.088
O11: C12 1.361, C21 1.391
C12: O11 1.361, F17 1.326, F18 1.324, F22 1.324
N14: C1 1.451, C15 1.453, C16 1.454
C15: H6 1.091, H7 1.098, N14 1.453, C21 1.508
C16: H2 1.099, H5 1.088, H13 1.089, N14 1.454
F17: C12 1.326
F18: C12 1.324
N20: C3 1.451, C21 1.252
C21: O11 1.391, C15 1.508, N20 1.252
F22: C12 1.324

Double bond: N20=C21

N20=C21 E: C3 and O11 on opposite sides

SMILES: C/N=C(\CN(C)C)OC(F)(F)F

Atoms in the order of the SMILES: C3, N20, C21, C15, N14, C1, C16, O11, C12, F22, F17, F18


atom	x (Å)	y (Å)	z (Å)
F1	3.141	-0.008	-1.628
C2	2.758	0.704	-0.574
F3	3.825	1.121	0.076
C4	0.997	-2.072	-0.500
C5	-0.344	-0.483	0.748
O6	1.945	-2.621	-0.988
O7	-2.086	-2.168	1.086
F8	2.111	1.776	-1.055
H9	-1.444	2.797	0.920
C10	-1.997	0.701	-0.769
H11	-0.337	-3.667	-0.174
N12	-0.166	-2.679	-0.066
H13	-2.781	1.458	-0.786
C14	-1.342	0.667	0.607
H15	-2.122	0.460	1.343
H16	0.080	2.261	0.223
H17	-1.282	0.965	-1.549
C18	-1.018	-1.844	0.638
H19	-0.247	1.993	1.935
H20	-2.456	-0.254	-1.023
H21	0.099	-0.452	1.749
H22	0.556	-0.099	-1.199
C23	-0.697	2.005	0.942
C24	0.810	-0.570	-0.247
O25	1.996	0.005	0.289

Bonds of each atom but hydrogen, with their lengths:
F1: C2 1.328
C2: F1 1.328, F3 1.317, F8 1.341, O25 1.347
F3: C2 1.317
C4: O6 1.199, N12 1.382, C24 1.535
C5: C14 1.529, C18 1.523, H21 1.095, C24 1.526
O6: C4 1.199
O7: C18 1.203
F8: C2 1.341
C10: H13 1.090, C14 1.524, H17 1.091, H20 1.090
N12: C4 1.382, H11 1.008, C18 1.385
C14: C5 1.529, C10 1.524, H15 1.092, C23 1.523
C18: C5 1.523, O7 1.203, N12 1.385
C23: H9 1.089, C14 1.523, H16 1.089, H19 1.090
C24: C4 1.535, C5 1.526, H22 1.092, O25 1.423
O25: C2 1.347, C24 1.423

Double bonds: C4=O6, O7=C18

SMILES: CC(C)[C@H]1C(=O)NC(=O)[C@@H]1OC(F)(F)F

Atoms in the order of the SMILES: C23, C14, C10, C5, C18, O7, N12, C4, O6, C24, O25, C2, F1, F8, F3


atom	x (Å)	y (Å)	z (Å)
H1	-0.656	-3.409	0.339
H2	1.593	-0.030	-2.214
C3	0.797	0.962	-0.521
C4	0.018	-1.422	-0.142
C5	-1.023	-3.019	4.231
H6	-0.203	3.410	-1.776
O7	-0.909	-3.232	2.836
H8	-1.373	-3.957	4.647
C9	0.014	2.992	-2.752
H10	-0.120	0.304	-2.337
H11	0.522	1.045	2.106
H12	-1.745	-2.231	4.449
C13	1.134	2.001	-2.813
H14	-0.220	-0.728	3.651
H15	2.044	2.453	-2.414
H16	-0.058	-2.764	4.670
H17	-0.517	2.964	-4.794
C18	0.833	0.733	-2.020
H19	-1.520	4.074	-3.710
C20	-0.488	-2.188	2.083
H21	0.080	-1.627	-1.200
O22	1.133	2.029	-0.044
H23	1.322	1.730	-3.854
C24	0.260	0.067	1.727
C25	-0.396	-2.429	0.711
C26	-0.713	3.360	-3.806
C27	0.351	-0.155	0.355
C28	-0.157	-0.933	2.595

Bonds of each atom but hydrogen, with their lengths:
C3: C18 1.517, O22 1.216, C27 1.488
C4: H21 1.079, C25 1.383, C27 1.401
C5: O7 1.416, H8 1.084, H12 1.091, H16 1.090
O7: C5 1.416, C20 1.354
C9: H6 1.084, C13 1.497, C26 1.332
C13: C9 1.497, H15 1.092, C18 1.526, H23 1.092
C18: H2 1.094, C3 1.517, H10 1.092, C13 1.526
C20: O7 1.354, C25 1.396, C28 1.395
O22: C3 1.216
C24: H11 1.081, C27 1.393, C28 1.388
C25: H1 1.080, C4 1.383, C20 1.396
C26: C9 1.332, H17 1.082, H19 1.082
C27: C3 1.488, C4 1.401, C24 1.393
C28: H14 1.078, C20 1.395, C24 1.388

Double bonds: C3=O22, C9=C26
Aromatic bonds: C4:C25, C4:C27, C20:C25, C20:C28, C24:C27, C24:C28

SMILES: C=CCCC(=O)c1ccc(OC)cc1

Atoms in the order of the SMILES: C26, C9, C13, C18, C3, O22, C27, C4, C25, C20, O7, C5, C28, C24


atom	x (Å)	y (Å)	z (Å)
H1	1.766	-2.866	-2.333
C2	-1.229	1.404	1.129
H3	-1.223	1.357	-1.578
C4	2.096	-1.828	-2.370
O5	-1.209	2.266	3.192
C6	1.250	-0.969	-1.473
C7	-0.352	0.595	0.224
H8	-2.004	-0.489	1.974
C9	-0.494	0.679	-1.156
C10	0.298	-0.101	-1.995
O11	-0.392	2.149	2.016
O12	-1.606	0.899	3.387
C13	0.607	-0.268	0.757
C14	1.396	-1.036	-0.084
H15	3.140	-1.805	-2.064
H16	2.035	-1.494	-3.403
H17	-1.854	2.087	0.552
C18	-2.117	0.584	2.103
H19	0.175	-0.026	-3.067
H20	-3.161	0.882	2.018
H21	2.142	-1.696	0.340
H22	0.737	-0.322	1.830

Bonds of each atom but hydrogen, with their lengths:
C2: C7 1.498, O11 1.429, H17 1.091, C18 1.552
C4: H1 1.090, C6 1.503, H15 1.088, H16 1.087
O5: O11 1.437, O12 1.437
C6: C4 1.503, C10 1.390, C14 1.398
C7: C2 1.498, C9 1.390, C13 1.396
C9: H3 1.081, C7 1.390, C10 1.393
C10: C6 1.390, C9 1.393, H19 1.082
O11: C2 1.429, O5 1.437
O12: O5 1.437, C18 1.417
C13: C7 1.396, C14 1.386, H22 1.082
C14: C6 1.398, C13 1.386, H21 1.083
C18: C2 1.552, H8 1.087, O12 1.417, H20 1.089

Aromatic bonds: C6:C10, C6:C14, C7:C9, C7:C13, C9:C10, C13:C14

SMILES: Cc1ccc([C@H]2COOO2)cc1

Atoms in the order of the SMILES: C4, C6, C14, C13, C7, C2, C18, O12, O5, O11, C9, C10


atom	x (Å)	y (Å)	z (Å)
H1	-1.163	4.161	-0.771
S2	-1.818	2.407	1.797
C3	-0.497	-0.425	-0.434
H4	0.579	-0.070	-2.257
O5	-2.001	4.142	-0.286
H6	-1.305	-0.944	1.483
C7	-1.683	0.419	-0.825
H8	-1.982	0.190	-1.850
C9	2.909	-2.754	0.714
F10	2.663	-3.563	1.748
F11	3.930	-1.960	1.069
C12	-1.357	1.898	-0.804
C13	1.701	-1.958	0.317
C14	0.627	-1.825	1.185
H15	-0.490	2.518	1.662
C16	0.591	-0.564	-1.296
H17	0.641	-2.318	2.145
C18	1.687	-1.326	-0.923
C19	-0.469	-1.057	0.806
F20	3.350	-3.517	-0.294
C21	-2.208	2.820	0.053
O22	-0.437	2.374	-1.431
H23	-2.527	0.216	-0.169
H24	2.525	-1.439	-1.595
H25	-3.265	2.569	-0.042

Bonds of each atom but hydrogen, with their lengths:
S2: H15 1.339, C21 1.834
C3: C7 1.507, C16 1.395, C19 1.392
O5: H1 0.968, C21 1.380
C7: C3 1.507, H8 1.092, C12 1.515, H23 1.088
C9: F10 1.336, F11 1.341, C13 1.500, F20 1.339
F10: C9 1.336
F11: C9 1.341
C12: C7 1.515, C21 1.519, O22 1.211
C13: C9 1.500, C14 1.387, C18 1.392
C14: C13 1.387, H17 1.079, C19 1.391
C16: C3 1.395, H4 1.081, C18 1.386
C18: C13 1.392, C16 1.386, H24 1.080
C19: C3 1.392, H6 1.082, C14 1.391
F20: C9 1.339
C21: S2 1.834, O5 1.380, C12 1.519, H25 1.091
O22: C12 1.211

Double bond: C12=O22
Aromatic bonds: C3:C16, C3:C19, C13:C14, C13:C18, C14:C19, C16:C18

C21 [C@H]: H25, O5, S2 anticlockwise seen from C12

SMILES: O=C(Cc1ccc(C(F)(F)F)cc1)[C@H](O)S

Atoms in the order of the SMILES: O22, C12, C7, C3, C16, C18, C13, C9, F20, F11, F10, C14, C19, C21, O5, S2


atom	x (Å)	y (Å)	z (Å)
O1	0.403	0.348	0.600
C2	-0.728	0.096	-0.212
H3	-1.289	-0.754	0.191
H4	-0.596	1.465	2.026
H5	0.296	0.608	-2.045
H6	-0.483	-0.277	2.366
O7	0.534	-1.392	-1.647
C8	-0.262	-0.223	-1.613
C9	0.044	0.583	1.945
O10	1.884	-1.005	-1.284
H11	0.961	0.752	2.500
H12	-1.127	-0.445	-2.238
H13	1.750	-0.728	-0.364
H14	-1.388	0.972	-0.227

Bonds of each atom but hydrogen, with their lengths:
O1: C2 1.415, C9 1.412
C2: O1 1.415, H3 1.095, C8 1.511, H14 1.097
O7: C8 1.415, O10 1.451
C8: C2 1.511, H5 1.090, O7 1.415, H12 1.090
C9: O1 1.412, H4 1.093, H6 1.093, H11 1.085
O10: O7 1.451, H13 0.970

SMILES: COCCOO

Atoms in the order of the SMILES: C9, O1, C2, C8, O7, O10


atom	x (Å)	y (Å)	z (Å)
H1	-1.615	0.632	-0.492
C2	-1.551	-1.129	0.714
H3	-2.435	-1.180	2.626
C4	0.303	-0.238	-0.676
O5	2.555	2.308	0.272
H6	2.009	-0.006	0.632
H7	-2.508	0.442	1.742
H8	2.514	-0.976	-2.512
H9	-1.252	-2.170	0.746
C10	1.093	0.505	0.357
O11	2.232	-0.542	-1.704
N12	1.507	1.856	-0.150
O13	0.740	2.423	-0.912
C14	-1.182	-0.370	-0.528
H15	-1.562	-0.875	-1.415
C16	-2.193	-0.595	1.752
N17	0.854	-0.783	-1.693
H18	0.490	0.700	1.242

Bonds of each atom but hydrogen, with their lengths:
C2: H9 1.084, C14 1.502, C16 1.332
C4: C10 1.498, C14 1.498, N17 1.279
O5: N12 1.217
C10: C4 1.498, H6 1.084, N12 1.501, H18 1.089
O11: H8 0.960, N17 1.399
N12: O5 1.217, C10 1.501, O13 1.221
O13: N12 1.221
C14: H1 1.092, C2 1.502, C4 1.498, H15 1.089
C16: C2 1.332, H3 1.079, H7 1.084
N17: C4 1.279, O11 1.399

Double bonds: C2=C16, C4=N17, O5=N12

C4=N17 Z: C10 and O11 on the same side

SMILES: C=CC/C(C[N+](=O)[O-])=N/O

Atoms in the order of the SMILES: C16, C2, C14, C4, C10, N12, O5, O13, N17, O11


atom	x (Å)	y (Å)	z (Å)
C1	-1.001	-1.279	-0.410
C2	0.032	0.407	0.481
Cl3	-2.379	-2.107	-0.940
H4	2.047	-0.383	0.348
C5	0.993	-0.498	0.170
C6	0.310	-1.615	-0.413
O7	-1.206	-0.051	0.125
N8	0.195	2.708	-0.059
O9	0.212	3.740	0.428
H10	0.729	-2.532	-0.782
O11	0.069	1.608	1.054

Bonds of each atom but hydrogen, with their lengths:
C1: Cl3 1.693, C6 1.353, O7 1.355
C2: C5 1.356, O7 1.367, O11 1.331
Cl3: C1 1.693
C5: C2 1.356, H4 1.075, C6 1.433
C6: C1 1.353, C5 1.433, H10 1.074
O7: C1 1.355, C2 1.367
N8: O9 1.141, O11 1.570
O9: N8 1.141
O11: C2 1.331, N8 1.570

Double bond: N8=O9
Aromatic bonds: C1:C6, C1:O7, C2:C5, C2:O7, C5:C6

SMILES: O=NOc1ccc(Cl)o1

Atoms in the order of the SMILES: O9, N8, O11, C2, C5, C6, C1, Cl3, O7